Vibrations, computed (gas phase, harmonic)

C[C@H](c1cc[nH]c1)[C@]1(C[N+](=O)[O-])CC[C@@H]2CCC[C@H]21, C15H22N2O2

Vibrational wavenumbers, cm⁻¹: 29, 37, 51, 80, 91, 101, 122, 136, 145, 211, 218, 228, 246, 274, 298, 335, 356, 414, 452, 480, 485, 511, 528, 560, 596, 614, 641, 665, 674, 706, 719, 755, 777, 791, 800, 850, 862, 882, 889, 902, 905, 934, 951, 952, 966, 980, 988, 1004, 1011, 1036, 1063, 1080, 1090, 1097, 1102, 1130, 1143, 1161, 1168, 1173, 1182, 1201, 1227, 1244, 1264, 1267, 1278, 1285, 1300, 1307, 1322, 1325, 1330, 1337, 1348, 1356, 1369, 1375, 1396, 1406, 1410, 1414, 1428, 1479, 1480, 1492, 1494, 1501, 1504, 1507, 1518, 1520, 1526, 1599, 1605, 2974, 3034, 3038, 3038, 3044, 3044, 3048, 3064, 3068, 3090, 3100, 3102, 3103, 3116, 3118, 3124, 3131, 3175, 3242, 3256, 3272, 3693
Zero-point energy: 224.3 kcal/mol
Entropy at 298.15 K (vibrations below 60 cm^-1 counted as 60): 558.3 J/(mol K)
Rotational constants (GHz): 0.424, 0.367, 0.259

C[C@H](c1cc[nH]c1)[C@]1(C[N+](=O)[O-])CC[C@@H]2CCC[C@@H]21, C15H22N2O2

Vibrational wavenumbers, cm⁻¹: 36, 58, 68, 88, 94, 116, 129, 170, 198, 230, 235, 259, 262, 282, 310, 320, 343, 406, 433, 464, 477, 508, 550, 586, 616, 641, 647, 682, 684, 709, 725, 748, 779, 798, 818, 861, 884, 891, 902, 906, 912, 922, 940, 952, 955, 975, 994, 1011, 1029, 1038, 1040, 1070, 1074, 1087, 1096, 1112, 1124, 1142, 1160, 1180, 1191, 1208, 1216, 1237, 1247, 1266, 1281, 1290, 1301, 1307, 1318, 1332, 1339, 1343, 1348, 1355, 1358, 1364, 1371, 1392, 1415, 1417, 1426, 1477, 1480, 1490, 1494, 1500, 1505, 1513, 1517, 1521, 1527, 1601, 1607, 3027, 3028, 3032, 3036, 3039, 3046, 3049, 3054, 3064, 3096, 3099, 3102, 3104, 3119, 3125, 3132, 3141, 3173, 3248, 3260, 3273, 3696
Zero-point energy: 224.8 kcal/mol
Entropy at 298.15 K (vibrations below 60 cm^-1 counted as 60): 547.3 J/(mol K)
Rotational constants (GHz): 0.477, 0.365, 0.241

CC(=O)Cc1cc(B(O)O)on1, C6H8BNO4

Vibrational wavenumbers, cm⁻¹: 27, 36, 53, 85, 114, 127, 145, 282, 317, 328, 390, 447, 500, 526, 551, 574, 590, 622, 674, 721, 760, 817, 854, 896, 949, 978, 1002, 1025, 1042, 1045, 1049, 1107, 1165, 1224, 1262, 1308, 1353, 1399, 1442, 1468, 1470, 1478, 1486, 1515, 1636, 1779, 3044, 3071, 3115, 3137, 3168, 3276, 3860, 3860
Zero-point energy: 93.1 kcal/mol
Entropy at 298.15 K (vibrations below 60 cm^-1 counted as 60): 459.9 J/(mol K)
Rotational constants (GHz): 2.041, 0.455, 0.411

CP(C)c1cc2cncnc2c(O)c1NC(=O)c1ccccc1, C17H16N3O2P

Vibrational wavenumbers, cm⁻¹: 28, 34, 42, 65, 76, 105, 121, 131, 152, 158, 181, 189, 205, 222, 243, 271, 287, 297, 309, 330, 350, 376, 411, 413, 452, 464, 513, 542, 557, 571, 596, 600, 614, 625, 655, 677, 689, 700, 714, 721, 724, 760, 805, 816, 826, 831, 865, 869, 889, 909, 924, 944, 949, 950, 971, 997, 1006, 1013, 1016, 1023, 1049, 1100, 1113, 1134, 1165, 1175, 1198, 1209, 1262, 1290, 1302, 1313, 1317, 1329, 1332, 1351, 1354, 1411, 1419, 1435, 1464, 1466, 1478, 1479, 1484, 1489, 1498, 1528, 1549, 1614, 1626, 1630, 1652, 1672, 1742, 3028, 3030, 3111, 3113, 3126, 3153, 3154, 3180, 3183, 3189, 3197, 3199, 3208, 3214, 3603, 3682
Zero-point energy: 189.8 kcal/mol
Entropy at 298.15 K (vibrations below 60 cm^-1 counted as 60): 616.3 J/(mol K)
Rotational constants (GHz): 0.423, 0.145, 0.117

CN[C@H]1N[C@H]2CCCC[C@H]2[C@H]1CC(=O)c1cnncn1, C14H21N5O

Vibrational wavenumbers, cm⁻¹: 24, 29, 41, 57, 75, 118, 142, 144, 174, 184, 191, 216, 241, 281, 306, 340, 348, 358, 385, 405, 449, 466, 473, 514, 540, 586, 601, 622, 663, 700, 747, 782, 787, 800, 815, 845, 850, 877, 894, 903, 931, 941, 964, 980, 981, 989, 1014, 1036, 1049, 1054, 1067, 1074, 1077, 1102, 1117, 1127, 1146, 1147, 1163, 1168, 1173, 1192, 1213, 1239, 1248, 1262, 1270, 1294, 1298, 1313, 1320, 1335, 1354, 1361, 1369, 1376, 1379, 1389, 1393, 1408, 1412, 1413, 1443, 1457, 1467, 1483, 1484, 1487, 1494, 1500, 1502, 1506, 1530, 1569, 1599, 1752, 2944, 2997, 3014, 3022, 3022, 3028, 3038, 3042, 3044, 3064, 3067, 3076, 3078, 3079, 3088, 3121, 3144, 3205, 3221, 3502, 3546
Zero-point energy: 221.2 kcal/mol
Entropy at 298.15 K (vibrations below 60 cm^-1 counted as 60): 568.0 J/(mol K)
Rotational constants (GHz): 0.757, 0.188, 0.181

N#Cc1cccc(NC(=O)NC#CC2CC2)c1, C13H11N3O

Vibrational wavenumbers, cm⁻¹: 19, 22, 42, 59, 71, 103, 135, 142, 159, 198, 242, 307, 334, 357, 386, 415, 452, 464, 478, 500, 525, 544, 563, 568, 618, 688, 697, 750, 751, 804, 806, 812, 836, 886, 907, 908, 935, 943, 1008, 1011, 1046, 1061, 1086, 1106, 1113, 1128, 1186, 1193, 1209, 1213, 1260, 1278, 1302, 1340, 1349, 1401, 1450, 1464, 1473, 1511, 1528, 1594, 1636, 1659, 1787, 2282, 2321, 3155, 3160, 3176, 3185, 3200, 3219, 3246, 3255, 3259, 3585, 3635
Zero-point energy: 135.1 kcal/mol
Entropy at 298.15 K (vibrations below 60 cm^-1 counted as 60): 536.3 J/(mol K)
Rotational constants (GHz): 0.613, 0.246, 0.178